Vibrations of CC(=O)[C@H]1CCN(/C=N\O)C[C@@H]1C(=O)Nc1ccno1, C12H16N4O4 (computed, isolated molecules, harmonic)

Harmonic vibrations (cm^-1): 32, 39, 40, 44, 58, 81, 91, 102, 132, 157, 166, 179, 226, 278, 298, 302, 312, 334, 362, 392, 401, 440, 464, 478, 523, 583, 588, 596, 624, 631, 687, 708, 720, 742, 799, 813, 843, 856, 877, 902, 914, 919, 925, 931, 938, 968, 985, 1000, 1020, 1029, 1045, 1052, 1090, 1104, 1125, 1166, 1179, 1201, 1220, 1228, 1250, 1272, 1283, 1316, 1322, 1350, 1357, 1370, 1373, 1377, 1393, 1400, 1414, 1425, 1430, 1474, 1483, 1491, 1497, 1513, 1519, 1588, 1656, 1716, 1763, 1773, 3033, 3040, 3046, 3047, 3049, 3067, 3086, 3108, 3111, 3164, 3177, 3193, 3252, 3320, 3574, 3841
Zero-point energy: 758.7 kJ/mol
Entropy at 298.15 K (vibrations below 60 cm^-1 counted as 60): 593.0 J/(mol K)
Rotational constants (GHz): 0.480, 0.238, 0.178